## Bond dissociation enthalpies, calculated (gas phase, 298.15 K, some bonds left out, machine-learned potential, ±0.02 eV)

### OCCc1ccc(-c2ccc(Cl)cc2)[nH]1

| bond | radicals formed | bond dissociation enthalpy (eV) |
| --- | --- | --- |
| C-C | [CH2]O + [CH2]c1ccc(-c2ccc(Cl)cc2)[nH]1 | 3.168 |
| N-H | OCCC1=CC=C(c2ccc(Cl)cc2)[N]1 + [H] (hydrogen atom) | 3.665 |
| C-H | OC[CH]c1ccc(-c2ccc(Cl)cc2)[nH]1 + [H] (hydrogen atom) | 3.707 |
| C-H | O[CH]Cc1ccc(-c2ccc(Cl)cc2)[nH]1 + [H] (hydrogen atom) | 4.153 |
| C-O | [OH] (hydroxyl radical) + [CH2]Cc1ccc(-c2ccc(Cl)cc2)[nH]1 | 4.193 |
| C-Cl | OCCc1ccc(-c2cc[c]cc2)[nH]1 + [Cl] (chlorine atom) | 4.224 |
| O-H | [O]CCc1ccc(-c2ccc(Cl)cc2)[nH]1 + [H] (hydrogen atom) | 4.584 |
| C-H | OCCc1ccc(-c2[c]cc(Cl)cc2)[nH]1 + [H] (hydrogen atom) | 4.858 |
| C-C | [CH2]CO + Clc1ccc(-c2cc[c][nH]2)cc1 | 4.930 |
| C-H | OCCc1ccc(-c2c[c]c(Cl)cc2)[nH]1 + [H] (hydrogen atom) | 4.952 |
| C-H | OCCc1c[c]c(-c2ccc(Cl)cc2)[nH]1 + [H] (hydrogen atom) | 5.157 |
| C-H | OCCc1[c]cc(-c2ccc(Cl)cc2)[nH]1 + [H] (hydrogen atom) | 5.173 |
| C-C | OCCc1cc[c][nH]1 + Clc1cc[c]cc1 | 5.527 |

### OCc1ccc(-c2ccccc2)[nH]1

| bond | radicals formed | bond dissociation enthalpy (eV) |
| --- | --- | --- |
| C-O | [OH] (hydroxyl radical) + [CH2]c1ccc(-c2ccccc2)[nH]1 | 3.396 |
| C-H | O[CH]c1ccc(-c2ccccc2)[nH]1 + [H] (hydrogen atom) | 3.572 |
| N-H | OCC1=CC=C(c2ccccc2)[N]1 + [H] (hydrogen atom) | 3.680 |
| O-H | [O]Cc1ccc(-c2ccccc2)[nH]1 + [H] (hydrogen atom) | 4.559 |
| C-C | [CH2]O + [c]1ccc(-c2ccccc2)[nH]1 | 4.689 |
| C-H | OCc1ccc(-c2[c]cccc2)[nH]1 + [H] (hydrogen atom) | 4.836 |
| C-H | OCc1ccc(-c2c[c]ccc2)[nH]1 + [H] (hydrogen atom) | 4.881 |
| C-H | OCc1ccc(-c2cc[c]cc2)[nH]1 + [H] (hydrogen atom) | 4.904 |
| C-H | OCc1c[c]c(-c2ccccc2)[nH]1 + [H] (hydrogen atom) | 5.165 |
| C-H | OCc1[c]cc(-c2ccccc2)[nH]1 + [H] (hydrogen atom) | 5.176 |
| C-C | OCc1cc[c][nH]1 + [c]1ccccc1 (phenyl radical) | 5.474 |

### OCc1ccc(C2CO2)[nH]1

| bond | radicals formed | bond dissociation enthalpy (eV) |
| --- | --- | --- |
| C-O | [OH] (hydroxyl radical) + [CH2]c1ccc(C2CO2)[nH]1 | 3.441 |
| C-H | O[CH]c1ccc(C2CO2)[nH]1 + [H] (hydrogen atom) | 3.625 |
| N-H | OCC1=CC=C(C2CO2)[N]1 + [H] (hydrogen atom) | 3.968 |
| C-H | OCc1ccc([C]2CO2)[nH]1 + [H] (hydrogen atom) | 4.232 |
| C-H | OCc1ccc(C2[CH]O2)[nH]1 + [H] (hydrogen atom) | 4.488 |
| O-H | [O]Cc1ccc(C2CO2)[nH]1 + [H] (hydrogen atom) | 4.586 |
| C-C | [CH2]O + [c]1ccc(C2CO2)[nH]1 | 4.685 |
| C-C | OCc1cc[c][nH]1 + [CH]1CO1 | 5.098 |
| C-H | OCc1[c]cc(C2CO2)[nH]1 + [H] (hydrogen atom) | 5.175 |
| C-H | OCc1c[c]c(C2CO2)[nH]1 + [H] (hydrogen atom) | 5.185 |

### OCc1ccc(CO)[nH]1

| bond | radicals formed | bond dissociation enthalpy (eV) |
| --- | --- | --- |
| C-O | [OH] (hydroxyl radical) + [CH2]c1ccc(CO)[nH]1 | 3.446 |
| C-H | O[CH]c1ccc(CO)[nH]1 + [H] (hydrogen atom) | 3.719 |
| N-H | OCC1=CC=C(CO)[N]1 + [H] (hydrogen atom) | 3.916 |
| O-H | [O]Cc1ccc(CO)[nH]1 + [H] (hydrogen atom) | 4.573 |
| C-C | [CH2]O + OCc1cc[c][nH]1 | 4.671 |
| C-H | OCc1[c]cc(CO)[nH]1 + [H] (hydrogen atom) | 5.176 |

### OCc1ccc(Cc2ccccc2)[nH]1

| bond | radicals formed | bond dissociation enthalpy (eV) |
| --- | --- | --- |
| C-O | [OH] (hydroxyl radical) + [CH2]c1ccc(Cc2ccccc2)[nH]1 | 3.445 |
| C-H | OCc1ccc([CH]c2ccccc2)[nH]1 + [H] (hydrogen atom) | 3.480 |
| C-H | O[CH]c1ccc(Cc2ccccc2)[nH]1 + [H] (hydrogen atom) | 3.636 |
| C-C | [CH2]c1ccc(CO)[nH]1 + [c]1ccccc1 (phenyl radical) | 3.830 |
| N-H | OCC1=CC=C(Cc2ccccc2)[N]1 + [H] (hydrogen atom) | 3.957 |
| C-C | OCc1cc[c][nH]1 + [CH2]c1ccccc1 (benzyl radical) | 4.289 |
| O-H | [O]Cc1ccc(Cc2ccccc2)[nH]1 + [H] (hydrogen atom) | 4.573 |
| C-C | [CH2]O + [c]1ccc(Cc2ccccc2)[nH]1 | 4.684 |
| C-H | OCc1ccc(Cc2c[c]ccc2)[nH]1 + [H] (hydrogen atom) | 4.878 |
| C-H | OCc1ccc(Cc2[c]cccc2)[nH]1 + [H] (hydrogen atom) | 4.885 |
| C-H | OCc1ccc(Cc2cc[c]cc2)[nH]1 + [H] (hydrogen atom) | 4.899 |
| C-H | OCc1[c]cc(Cc2ccccc2)[nH]1 + [H] (hydrogen atom) | 5.166 |
| C-H | OCc1c[c]c(Cc2ccccc2)[nH]1 + [H] (hydrogen atom) | 5.175 |

### OCc1ccc(F)[nH]1

| bond | radicals formed | bond dissociation enthalpy (eV) |
| --- | --- | --- |
| C-O | [OH] (hydroxyl radical) + [CH2]c1ccc(F)[nH]1 | 3.453 |
| N-H | OCC1=CC=C(F)[N]1 + [H] (hydrogen atom) | 3.619 |
| C-H | O[CH]c1ccc(F)[nH]1 + [H] (hydrogen atom) | 3.642 |
| C-C | [CH2]O + Fc1cc[c][nH]1 | 4.716 |
| C-H | OCc1[c]cc(F)[nH]1 + [H] (hydrogen atom) | 5.178 |
| C-H | OCc1c[c]c(F)[nH]1 + [H] (hydrogen atom) | 5.259 |
| C-F | OCc1cc[c][nH]1 + [F] (fluorine atom) | 5.593 |

### OCc1ccc([SiH3])[nH]1

| bond | radicals formed | bond dissociation enthalpy (eV) |
| --- | --- | --- |
| C-O | [OH] (hydroxyl radical) + [CH2]c1ccc([SiH3])[nH]1 | 3.443 |
| C-H | O[CH]c1ccc([SiH3])[nH]1 + [H] (hydrogen atom) | 3.598 |
| Si-H | OCc1ccc([SiH2])[nH]1 + [H] (hydrogen atom) | 3.882 |
| N-H | OCC1=CC=C([SiH3])[N]1 + [H] (hydrogen atom) | 4.041 |
| O-H | [O]Cc1ccc([SiH3])[nH]1 + [H] (hydrogen atom) | 4.553 |
| C-Si | OCc1cc[c][nH]1 + [SiH3] | 4.641 |
| C-C | [CH2]O + [SiH3]c1cc[c][nH]1 | 4.664 |
| C-H | OCc1c[c]c([SiH3])[nH]1 + [H] (hydrogen atom) | 5.145 |
| C-H | OCc1[c]cc([SiH3])[nH]1 + [H] (hydrogen atom) | 5.168 |

### OCc1ccc[nH]1

| bond | radicals formed | bond dissociation enthalpy (eV) |
| --- | --- | --- |
| C-O | [OH] (hydroxyl radical) + [CH2]c1ccc[nH]1 | 3.465 |
| C-H | O[CH]c1ccc[nH]1 + [H] (hydrogen atom) | 3.642 |
| N-H | OCC1=CC=C[N]1 + [H] (hydrogen atom) | 3.968 |
| O-H | [O]Cc1ccc[nH]1 + [H] (hydrogen atom) | 4.569 |
| C-C | [CH2]O + [c]1ccc[nH]1 | 4.683 |
| C-H | OCc1[c]cc[nH]1 + [H] (hydrogen atom) | 5.174 |
| C-H | OCc1c[c]c[nH]1 + [H] (hydrogen atom) | 5.177 |
| C-H | OCc1cc[c][nH]1 + [H] (hydrogen atom) | 5.186 |